**Bond dissociation enthalpies, calculated (isolated molecules, 298.15 K, ±0.4 kcal/mol)**

O=C(Cl)C1CO1

| bond | radicals formed | bond dissociation enthalpy (kcal/mol) |
| --- | --- | --- |
| C-Cl | O=[C]C1CO1 + [Cl] | 83.5 |
| C-C | O=[C]Cl + [CH]1CO1 | 88.8 |
| C-H | O=C(Cl)[C]1CO1 + [H] | 99.0 |
| C-H | O=C(Cl)C1[CH]O1 + [H] | 104.6 |

C#CC(C)(C)CC

| bond | radicals formed | bond dissociation enthalpy (kcal/mol) |
| --- | --- | --- |
| C-C | [C]#C + CC[C](C)C | 122.6 |
| C-C | C#C[C](C)CC + [CH3] | 76.6 |
| C-C | C#C[C](C)C + [CH2]C | 75.6 |
| C-C | C#CC([CH2])(C)C + [CH3] | 90.9 |
| C-H | [C]#CC(C)(C)CC + [H] | 133.0 |
| C-H | C#CC([CH2])(C)CC + [H] | 102.8 |
| C-H | C#CC(C)(C)[CH]C + [H] | 99.9 |
| C-H | C#CC(C)(C)C[CH2] + [H] | 101.1 |

OB(O)OC[SiH3]

| bond | radicals formed | bond dissociation enthalpy (kcal/mol) |
| --- | --- | --- |
| B-O | [OH] + O[B]OC[SiH3] | 148.7 |
| B-O | O[B]O + [O]C[SiH3] | 128.0 |
| C-O | [O]B(O)O + [CH2][SiH3] | 89.2 |
| C-Si | [CH2]OB(O)O + [SiH3] | 79.5 |
| O-H | [O]B(O)OC[SiH3] + [H] | 119.9 |
| C-H | OB(O)O[CH][SiH3] + [H] | 91.7 |
| Si-H | OB(O)OC[SiH2] + [H] | 92.7 |

CC(=O)NCOC(=O)O

| bond | radicals formed | bond dissociation enthalpy (kcal/mol) |
| --- | --- | --- |
| C-C | [CH3] + O=[C]NCOC(=O)O | 89.6 |
| C-N | C[C]=O + [NH]COC(=O)O | 95.6 |
| C-N | CC([NH])=O + [CH2]OC(=O)O | 97.1 |
| C-O | [CH2]NC(C)=O + [O]C(=O)O | 84.7 |
| C-O | CC(=O)NC[O] + O=[C]O | 100.1 |
| C-O | CC(=O)NCO[C]=O + [OH] | 109.8 |
| C-H | [CH2]C(=O)NCOC(=O)O + [H] | 96.6 |
| N-H | CC(=O)[N]COC(=O)O + [H] | 109.2 |
| C-H | CC(=O)N[CH]OC(=O)O + [H] | 97.5 |
| O-H | CC(=O)NCOC([O])=O + [H] | 108.7 |

NC(=O)CNCC(N)=O

| bond | radicals formed | bond dissociation enthalpy (kcal/mol) |
| --- | --- | --- |
| C-N | [NH2] + NC(=O)CNC[C]=O | 98.2 |
| C-C | N[C]=O + [CH2]NCC(N)=O | 80.0 |
| C-N | [CH2]C(N)=O + [NH]CC(N)=O | 78.4 |
| N-H | [NH]C(=O)CNCC(N)=O + [H] | 112.3 |
| C-H | NC(=O)[CH]NCC(N)=O + [H] | 85.2 |
| N-H | NC(=O)C[N]CC(N)=O + [H] | 92.9 |

CN(C)N(C#N)C(=O)O

| bond | radicals formed | bond dissociation enthalpy (kcal/mol) |
| --- | --- | --- |
| C-N | [CH3] + C[N]N(C#N)C(=O)O | 70.2 |
| N-N | C[N]C + N#C[N]C(=O)O | 63.1 |
| C-N | CN(C)[N]C(=O)O + [C]#N | 91.4 |
| C-N | CN(C)[N]C#N + O=[C]O | 67.7 |
| C-O | CN(C)N([C]=O)C#N + [OH] | 110.4 |
| C-H | [CH2]N(C)N(C#N)C(=O)O + [H] | 98.6 |
| O-H | CN(C)N(C#N)C([O])=O + [H] | 111.6 |

O=C(O)NC(F)F

| bond | radicals formed | bond dissociation enthalpy (kcal/mol) |
| --- | --- | --- |
| C-O | O=[C]NC(F)F + [OH] | 110.5 |
| C-N | O=[C]O + [NH]C(F)F | 103.6 |
| C-N | [NH]C(=O)O + F[CH]F | 105.3 |
| C-F | O=C(O)N[CH]F + [F] | 120.7 |
| O-H | [O]C(=O)NC(F)F + [H] | 112.3 |
| N-H | O=C(O)[N]C(F)F + [H] | 114.5 |
| C-H | O=C(O)N[C](F)F + [H] | 105.0 |

C#Cc1cnsn1

| bond | radicals formed | bond dissociation enthalpy (kcal/mol) |
| --- | --- | --- |
| C-C | [C]#C + [c]1cnsn1 | 138.5 |
| C-H | [C]#Cc1cnsn1 + [H] | 132.9 |
| C-H | C#Cc1[c]nsn1 + [H] | 114.1 |